**Vibrations, calculated (isolated molecules, harmonic)**

**Oc1cnc(CCCc2ccccc2)c(CCCc2c[nH]nn2)c1, C19H22N4O**

Harmonic vibrations (cm^-1): 5, 18, 31, 58, 63, 67, 77, 82, 93, 122, 145, 201, 223, 234, 241, 276, 315, 336, 342, 349, 357, 364, 413, 415, 442, 473, 480, 491, 535, 576, 589, 593, 628, 643, 654, 700, 712, 722, 732, 736, 758, 766, 789, 803, 832, 847, 866, 873, 889, 900, 918, 934, 982, 989, 991, 995, 1005, 1013, 1018, 1024, 1037, 1042, 1050, 1062, 1073, 1090, 1101, 1129, 1141, 1158, 1169, 1178, 1197, 1199, 1207, 1218, 1225, 1234, 1260, 1279, 1295, 1301, 1308, 1316, 1331, 1333, 1338, 1354, 1366, 1367, 1377, 1387, 1394, 1403, 1470, 1474, 1479, 1484, 1486, 1496, 1501, 1502, 1512, 1515, 1531, 1596, 1625, 1628, 1650, 1657, 3021, 3031, 3035, 3044, 3048, 3050, 3066, 3074, 3098, 3100, 3102, 3107, 3137, 3163, 3166, 3181, 3184, 3189, 3203, 3274, 3669, 3836
Zero-point energy: 1011.0 kJ/mol
Entropy at 298.15 K (vibrations below 60 cm^-1 counted as 60): 635.2 J/(mol K)
Rotational constants (GHz): 0.325, 0.186, 0.149

**Fc1ccnnc1CCCc1ccccc1, C13H13FN2**

Harmonic vibrations (cm^-1): 45, 51, 61, 80, 100, 165, 214, 252, 283, 314, 351, 406, 414, 440, 464, 491, 537, 563, 585, 627, 628, 711, 739, 752, 763, 791, 859, 860, 865, 873, 901, 929, 976, 981, 989, 1004, 1018, 1028, 1049, 1056, 1070, 1100, 1122, 1156, 1172, 1200, 1218, 1223, 1236, 1241, 1285, 1301, 1332, 1357, 1362, 1378, 1394, 1414, 1479, 1482, 1486, 1492, 1498, 1533, 1596, 1630, 1649, 1652, 3032, 3043, 3050, 3079, 3091, 3110, 3167, 3176, 3184, 3193, 3196, 3204, 3226
Zero-point energy: 616.2 kJ/mol
Entropy at 298.15 K (vibrations below 60 cm^-1 counted as 60): 480.5 J/(mol K)
Rotational constants (GHz): 0.703, 0.595, 0.476

**CC(=O)OCCc1cccc(CO)c1, C11H14O3**

Harmonic vibrations (cm^-1): 20, 27, 37, 45, 72, 90, 113, 156, 230, 268, 305, 306, 327, 356, 415, 449, 460, 528, 596, 611, 632, 678, 714, 759, 784, 816, 874, 915, 924, 949, 995, 998, 1002, 1017, 1060, 1066, 1071, 1074, 1089, 1124, 1179, 1188, 1207, 1246, 1270, 1283, 1315, 1328, 1341, 1346, 1378, 1405, 1422, 1426, 1481, 1481, 1488, 1494, 1506, 1514, 1525, 1639, 1658, 1796, 3026, 3058, 3066, 3080, 3093, 3109, 3142, 3143, 3171, 3171, 3176, 3182, 3200, 3837
Zero-point energy: 612.0 kJ/mol
Entropy at 298.15 K (vibrations below 60 cm^-1 counted as 60): 508.8 J/(mol K)
Rotational constants (GHz): 1.576, 0.277, 0.244